# Bond lengths and angles, computed (isolated molecules, atoms numbered as in the SMILES, hydrogens last)

## CO[C@]12CCCN(C(C)C)[C@]1(S(N)(=O)=O)CCS[C@@]2(N)NC(C)=O

bond: length (Å)
C1-O2: 1.421
O2-C3: 1.420
C3-C4: 1.525
C4-C5: 1.535
C5-C6: 1.521
C6-N7: 1.460
N7-C8: 1.475
C8-C9: 1.525
C8-C10: 1.528
N7-C11: 1.458
C11-S12: 1.890
S12-N13: 1.646
S12=O14: 1.445
S12=O15: 1.433
C11-C16: 1.541
C16-C17: 1.523
C17-S18: 1.797
S18-C19: 1.829
C19-N20: 1.452
C19-N21: 1.452
N21-C22: 1.370
C22-C23: 1.510
C22=O24: 1.220
C11-C3: 1.592
C19-C3: 1.585

angle: value (degrees)
C1-O2-C3: 121.1
O2-C3-C4: 113.2
O2-C3-C11: 98.5
O2-C3-C19: 107.3
C4-C3-C11: 110.5
C4-C3-C19: 109.5
C11-C3-C19: 117.6
C3-C4-C5: 113.1
C4-C5-C6: 113.2
C5-C6-N7: 113.4
C6-N7-C8: 112.9
C6-N7-C11: 119.2
C8-N7-C11: 119.4
N7-C8-C9: 110.4

## CO[C@]12CCCN(C(C)C)[C@@]1(S(N)(=O)=O)CCS[C@]2(N)NC(C)=O

bond: length (Å)
C1-O2: 1.425
O2-C3: 1.424
C3-C4: 1.528
C4-C5: 1.516
C5-C6: 1.529
C6-N7: 1.462
N7-C8: 1.480
C8-C9: 1.529
C8-C10: 1.524
N7-C11: 1.433
C11-S12: 1.906
S12-N13: 1.645
S12=O14: 1.444
S12=O15: 1.436
C11-C16: 1.539
C16-C17: 1.514
C17-S18: 1.808
S18-C19: 1.861
C19-N20: 1.455
C19-N21: 1.440
N21-C22: 1.358
C22-C23: 1.508
C22=O24: 1.223
C11-C3: 1.598
C19-C3: 1.574

angle: value (degrees)
C1-O2-C3: 120.7
O2-C3-C4: 111.1
O2-C3-C11: 102.9
O2-C3-C19: 110.9
C4-C3-C11: 108.9
C4-C3-C19: 108.0
C11-C3-C19: 114.9
C3-C4-C5: 111.6
C4-C5-C6: 110.8
C5-C6-N7: 111.8
C6-N7-C8: 113.4
C6-N7-C11: 117.9
C8-N7-C11: 121.5
N7-C8-C9: 114.3

## CO[C@]12CCCN(C(C)C)[C@@]1(S(N)(=O)=O)CCS[C@@]2(N)NC(C)=O

bond: length (Å)
C1-O2: 1.422
O2-C3: 1.408
C3-C4: 1.534
C4-C5: 1.517
C5-C6: 1.514
C6-N7: 1.465
N7-C8: 1.485
C8-C9: 1.525
C8-C10: 1.530
N7-C11: 1.447
C11-S12: 1.898
S12-N13: 1.664
S12=O14: 1.431
S12=O15: 1.435
C11-C16: 1.544
C16-C17: 1.519
C17-S18: 1.810
S18-C19: 1.840
C19-N20: 1.453
C19-N21: 1.459
N21-C22: 1.363
C22-C23: 1.510
C22=O24: 1.220
C11-C3: 1.582
C19-C3: 1.576

angle: value (degrees)
C1-O2-C3: 121.1
O2-C3-C4: 109.9
O2-C3-C11: 102.2
O2-C3-C19: 109.6
C4-C3-C11: 112.2
C4-C3-C19: 111.9
C11-C3-C19: 110.7
C3-C4-C5: 114.5
C4-C5-C6: 109.8
C5-C6-N7: 111.2
C6-N7-C8: 114.5
C6-N7-C11: 118.3
C8-N7-C11: 120.1
N7-C8-C9: 109.9

## CC(C)(C)N[C@H](c1nn[nH]n1)c1nnon1

bond: length (Å)
C1-C2: 1.525
C2-C3: 1.530
C2-C4: 1.523
C2-N5: 1.476
N5-C6: 1.451
C6-C7: 1.502
C7:N8: 1.351
N8:N9: 1.309
N9:N10: 1.316
N10:N11: 1.323
C6-C12: 1.499
C12:N13: 1.384
N13:N14: 1.252
N14:O15: 1.396
O15:N16: 1.356
N11:C7: 1.325
N16:C12: 1.296

angle: value (degrees)
C1-C2-C3: 110.2
C1-C2-C4: 109.4
C1-C2-N5: 108.6
C3-C2-C4: 109.5
C3-C2-N5: 113.4
C4-C2-N5: 105.6
C2-N5-C6: 116.8
N5-C6-C7: 114.2
N5-C6-C12: 108.5
C7-C6-C12: 110.2
C6-C7-N8: 123.1
C6-C7-N11: 124.3
N8-C7-N11: 112.5
C7-N8-N9: 106.3

## N#CC/C(=C/c1ccc(N)cc1)C1CC1

bond: length (Å)
N1#C2: 1.156
C2-C3: 1.460
C3-C4: 1.515
C4=C5: 1.342
C5-C6: 1.468
C6:C7: 1.399
C7:C8: 1.386
C8:C9: 1.396
C9-N10: 1.395
C9:C11: 1.397
C11:C12: 1.386
C4-C13: 1.488
C13-C14: 1.512
C14-C15: 1.501
C12:C6: 1.398
C15-C13: 1.499

angle: value (degrees)
N1-C2-C3: 179.4
C2-C3-C4: 114.8
C3-C4-C5: 121.4
C3-C4-C13: 112.3
C5-C4-C13: 126.2
C4-C5-C6: 128.4
C5-C6-C7: 118.9
C5-C6-C12: 123.6
C7-C6-C12: 117.5
C6-C7-C8: 121.6
C7-C8-C9: 120.4
C8-C9-N10: 120.7
C8-C9-C11: 118.5
N10-C9-C11: 120.7